Relaxed molecules, calculated positions (Å). Atoms in the order of the SMILES, hydrogens last

# N#C[C@](O)(CC(N)=O)C1CC1

Bonds of each atom but hydrogen, with their lengths:
N1: C2 1.157
C2: N1 1.157, C3 1.491
C3: C2 1.491, O4 1.401, C5 1.538, C9 1.512
O4: C3 1.401, H12 0.973
C5: C3 1.538, C6 1.514, H13 1.090, H14 1.089
C6: C5 1.514, N7 1.349, O8 1.225
N7: C6 1.349, H15 1.001, H16 1.005
O8: C6 1.225
C9: C3 1.512, C10 1.499, C11 1.497, H17 1.081
C10: C9 1.499, C11 1.504, H18 1.080, H19 1.080
C11: C9 1.497, C10 1.504, H20 1.080, H21 1.079

Double bond: C6=O8
Triple bond: N1#C2

Positions:
N1 2.416 1.138 1.251
C2 1.406 0.855 0.763
C3 0.130 0.420 0.125
O4 -0.957 1.093 0.699
C5 0.003 -1.101 0.316
C6 -0.068 -1.469 1.783
N7 0.673 -2.525 2.177
O8 -0.784 -0.850 2.560
C9 0.195 0.751 -1.349
C10 -1.082 0.844 -2.129
C11 -0.284 2.084 -1.833
H12 -1.135 0.650 1.547
H13 -0.932 -1.404 -0.156
H14 0.827 -1.606 -0.187
H15 1.353 -2.938 1.570
H16 0.686 -2.752 3.156
H17 1.055 0.326 -1.848
H18 -2.003 0.722 -1.579
H19 -1.080 0.459 -3.138
H20 0.267 2.547 -2.638
H21 -0.687 2.754 -1.090

# C[C@H](N)OO

Bonds of each atom but hydrogen, with their lengths:
C1: C2 1.511, H6 1.087, H7 1.089, H8 1.086
C2: C1 1.511, N3 1.427, O4 1.439, H9 1.091
N3: C2 1.427, H10 1.012, H11 1.011
O4: C2 1.439, O5 1.452
O5: O4 1.452, H12 0.963

Positions:
C1 1.323 0.692 0.119
C2 -0.042 0.152 -0.238
N3 -1.072 0.803 0.505
O4 0.065 -1.260 0.017
O5 -1.201 -1.838 -0.397
H6 2.100 0.181 -0.444
H7 1.513 0.548 1.182
H8 1.355 1.755 -0.101
H9 -0.257 0.275 -1.300
H10 -0.916 0.686 1.498
H11 -1.971 0.398 0.282
H12 -0.897 -2.394 -1.122

# C#Cc1cc(-c2ccccc2)n[nH]1

Bonds of each atom but hydrogen, with their lengths:
C1: C2 1.208, H14 1.061
C2: C1 1.208, C3 1.416
C3: C2 1.416, C4 1.380, N13 1.358
C4: C3 1.380, C5 1.412, H15 1.074
C5: C4 1.412, C6 1.467, N12 1.337
C6: C5 1.467, C7 1.395, C11 1.397
C7: C6 1.395, C8 1.390, H16 1.082
C8: C7 1.390, C9 1.389, H17 1.081
C9: C8 1.389, C10 1.392, H18 1.080
C10: C9 1.392, C11 1.387, H19 1.080
C11: C6 1.397, C10 1.387, H20 1.081
N12: C5 1.337, N13 1.336
N13: C3 1.358, N12 1.336, H21 1.003

Triple bond: C1#C2
Aromatic bonds: C3:C4, C3:N13, C4:C5, C5:N12, C6:C7, C6:C11, C7:C8, C8:C9, C9:C10, C10:C11, N12:N13

Positions:
C1 4.004 3.421 -0.211
C2 3.218 2.505 -0.176
C3 2.307 1.422 -0.136
C4 0.931 1.379 -0.035
C5 0.605 0.005 -0.044
C6 -0.721 -0.618 0.039
C7 -1.868 0.169 0.146
C8 -3.125 -0.420 0.224
C9 -3.251 -1.803 0.194
C10 -2.110 -2.594 0.088
C11 -0.855 -2.008 0.010
N12 1.707 -0.745 -0.143
N13 2.716 0.129 -0.197
H14 4.687 4.233 -0.240
H15 0.277 2.228 0.034
H16 -1.783 1.247 0.171
H17 -4.004 0.204 0.306
H18 -4.227 -2.261 0.253
H19 -2.201 -3.670 0.063
H20 0.033 -2.618 -0.074
H21 3.660 -0.203 -0.271